**Bond dissociation enthalpies of CC(=NO)N1CCCO1 (computed, isolated molecules, 298.15 K, ±0.5 kcal/mol)**

bond: radicals formed; bond dissociation enthalpy (kcal/mol)
- N-O: CC(=[N])N1CCCO1 + [OH] (hydroxyl radical); 61.8
- C-N: C[C]=NO + C1C[N]OC1; 75.0
- O-H: CC(=N[O])N1CCCO1 + [H] (hydrogen atom); 87.2
- C-H: [CH2]C(=NO)N1CCCO1 + [H] (hydrogen atom); 93.3
- C-H: CC(=NO)N1[CH]CCO1 + [H] (hydrogen atom); 95.4
- C-H: CC(=NO)N1CC[CH]O1 + [H] (hydrogen atom); 95.4
- C-H: CC(=NO)N1C[CH]CO1 + [H] (hydrogen atom); 99.7
- C-C: [CH3] (methyl radical) + ON=[C]N1CCCO1; 101.3